Computed conformers (gas phase, atoms numbered as in the SMILES, hydrogens last, from a machine-learned potential, ±0.004 eV)

CO[C@H](C)Oc1ccccc1:

conformer: shape | relative energy (eV)
- 1: C1-O2-C3-C4 60°; O2-C3-O5-C6 -71°; C3-O5-C6-C7 10° | 0.000
- 2: C1-O2-C3-C4 -176°; O2-C3-O5-C6 69°; C3-O5-C6-C7 -32° | 0.030
- 3: C1-O2-C3-C4 -173°; O2-C3-O5-C6 -152°; C3-O5-C6-C7 169° | 0.035
- 4: C1-O2-C3-C4 -174°; O2-C3-O5-C6 -151°; C3-O5-C6-C7 -119° | 0.081
- 5: C1-O2-C3-C4 -84°; O2-C3-O5-C6 -74°; C3-O5-C6-C7 8° | 0.083

CO[C@H](C)Oc1cnccc1O:

- 1: C1-O2-C3-C4 -166°; O2-C3-O5-C6 88°; C3-O5-C6-C7 124°; C10-C11-O12-H23 -171°; hydrogen bond O12-H···O2 1.75 Å | 0.000
- 2: C1-O2-C3-C4 54°; O2-C3-O5-C6 -91°; C3-O5-C6-C7 -127°; C10-C11-O12-H23 174°; hydrogen bond O12-H···O2 1.72 Å | 0.046
- 3: C1-O2-C3-C4 -93°; O2-C3-O5-C6 -77°; C3-O5-C6-C7 -99°; C10-C11-O12-H23 162°; hydrogen bond O12-H···O2 1.86 Å | 0.057
- 4: C1-O2-C3-C4 -170°; O2-C3-O5-C6 -153°; C3-O5-C6-C7 -11°; C10-C11-O12-H23 -179° | 0.083